# Heats of reaction, computed (gas phase, 298.15 K, machine-learned potential, ±3 kJ/mol)

reaction: ΔH (kJ/mol), Gibbs energy of reaction (kJ/mol), log10 K
COC(C)=NCC(F)F + C -> CC(F)F + CN=C(C)OC: 15, 3, -0.6
COC(C)=NCC(F)F + ClCl -> COC(CCl)=NCC(F)F + Cl: -101, -98, 17.1